Calculated reaction thermochemistry (gas phase, 298.15 K, ±0.7 kcal/mol)

reaction                                                             ΔH (kcal/mol)  ΔG (kcal/mol)
CC(C)(C)C1CC=CCC1 + Br → CC(C)(C)C1CCCC(Br)C1                        -18.2          -7.2
CC(C)(C)C1CCC=CC1[Si](C)(C)C + [H][H] → CC(C)(C)C1CCCCC1[Si](C)(C)C  -22.5          -13.3
CC(C)C1C=CCCC1Oc1ccccc1 + BrBr → CC(C)C1C(Oc2ccccc2)CCC(Br)C1Br      -27.8          -15.2
CC(C)C1CC=CCC1 + Cl → CC(C)C1CCC(Cl)CC1                              -16.4          -5.4
CC1CCC=CC1P(C)C + Cl → CC1CCC(Cl)CC1P(C)C                            -14.9          -4.1
CCC1C=CCCC1c1ccc(Cl)cc1 + Br → CCC1CC(Br)CCC1c1ccc(Cl)cc1            -18.5          -7.1
CCC1C=CCCC1c1ccco1 + ClCl → CCC1C=CCCC1c1ccc(Cl)o1 + Cl              -26.8          -26.2
CCC1CCC=CC1C + O → CCC1CCCC(O)C1C                                    -10.2          1.5
CCC1CCC=CC1C=O + NO → CCC1CCC=CC1C=NO + O                            -13.2          -11.0
CN(C)C1C=CCCC1 + O → CN(C)C1CCCC(O)C1                                -10.2          1.2
CN(C)C1C=CCCC1C(F)(F)F + O → CN(C)C1C(O)CCCC1C(F)(F)F                -11.8          0.0
CN(C)C1CC=CCC1 + Cl → CN(C)C1CCC(Cl)CC1                              -16.5          -5.1